Vibrations, calculated (gas phase, harmonic)

FC(F)O[C@H](Sc1ccccn1)C1CCCCCC1, C14H19F2NOS:

Harmonic vibrations (cm^-1): 24, 36, 44, 46, 60, 67, 96, 141, 167, 169, 175, 198, 235, 268, 310, 319, 369, 390, 399, 404, 451, 467, 486, 506, 527, 538, 627, 643, 716, 734, 743, 748, 766, 773, 812, 844, 854, 892, 900, 913, 966, 983, 992, 1004, 1010, 1025, 1045, 1062, 1063, 1068, 1092, 1110, 1113, 1139, 1149, 1160, 1169, 1181, 1187, 1212, 1224, 1238, 1254, 1274, 1291, 1302, 1310, 1316, 1337, 1354, 1368, 1378, 1384, 1390, 1395, 1401, 1405, 1416, 1441, 1452, 1488, 1491, 1492, 1492, 1499, 1503, 1514, 1607, 1629, 3014, 3015, 3019, 3026, 3029, 3034, 3040, 3062, 3066, 3069, 3074, 3078, 3086, 3088, 3136, 3181, 3191, 3205, 3219
Zero-point energy: 8.608 eV
Entropy at 298.15 K (vibrations below 60 cm^-1 counted as 60): 580.5 J/(mol K)
Rotational constants (GHz): 0.501, 0.203, 0.171

O=P(O)(O)OCB(O)O, CH6BO6P:

Harmonic vibrations (cm^-1): 32, 77, 139, 175, 195, 225, 251, 304, 396, 405, 449, 456, 477, 514, 516, 604, 767, 809, 827, 895, 931, 967, 1021, 1048, 1063, 1102, 1158, 1287, 1293, 1321, 1406, 1487, 1495, 3036, 3103, 3611, 3852, 3858, 3905
Zero-point energy: 2.818 eV
Entropy at 298.15 K (vibrations below 60 cm^-1 counted as 60): 413.3 J/(mol K)
Rotational constants (GHz): 3.009, 0.832, 0.764